# Reaction energies (calculated, isolated molecules, 298.15 K, from a machine-learned potential, ±0.9 kcal/mol)

reaction                                                                                                         type                                                            heat of reaction (kcal/mol)  ΔG (kcal/mol)
O=C(O)c1cncc2c(C=NO)cnc([N+](=O)[O-])c12 + O (water) → O=C(O)c1cncc2c(C=NO)cncc12 + O[N+](=O)[O-] (nitric acid)  reverse of the nitration of the aromatic ring with nitric acid  21.3                         19.4
O=C(O)c1cnc([N+](=O)[O-])c2c(C=NO)cncc12 + O (water) → O=C(O)c1cncc2c(C=NO)cncc12 + O[N+](=O)[O-] (nitric acid)  reverse of the nitration of the aromatic ring with nitric acid  20.7                         19.3
Cc1cncc2c(C=NO)cncc12 + O=CO (formic acid) → O=C(O)c1cncc2c(C=NO)cncc12 + C (methane)                            reverse of the exchange of groups with methane                  -5.8                         -3.6
C=NO + Cc1cncc2c(C(=O)O)cncc12 → O=C(O)c1cncc2c(C=NO)cncc12 + C (methane)                                        reverse of the exchange of groups with methane                  -5.9                         -3.9